## Conformers, calculated (gas phase, atoms numbered as in the SMILES, hydrogens last, ±0.1 kcal/mol)

### CC(=O)O[C@@H](O)/C=C/c1ccc(N)cc1

| conformer | shape | ΔE (kcal/mol) |
| --- | --- | --- |
| 1 | C1-C2-O4-C5 179°; C2-O4-C5-O6 66°; O4-C5-O6-H20 -70°; O4-C5-C7-C8 113°; C7-C8-C9-C10 2°; hydrogen bond O6-H···O3 2.13 Å | 0.00 |
| 2 | C1-C2-O4-C5 178°; C2-O4-C5-O6 65°; O4-C5-O6-H20 -69°; O4-C5-C7-C8 114°; C7-C8-C9-C10 174°; hydrogen bond O6-H···O3 2.12 Å | 0.04 |
| 3 | C1-C2-O4-C5 180°; C2-O4-C5-O6 66°; O4-C5-O6-H20 -71°; O4-C5-C7-C8 8°; C7-C8-C9-C10 -174°; hydrogen bond O6-H···O3 2.15 Å | 0.63 |
| 4 | C1-C2-O4-C5 -179°; C2-O4-C5-O6 -58°; O4-C5-O6-H20 69°; O4-C5-C7-C8 111°; C7-C8-C9-C10 2°; hydrogen bond O6-H···O3 2.08 Å | 1.41 |
| 5 | C1-C2-O4-C5 -177°; C2-O4-C5-O6 154°; O4-C5-O6-H20 68°; O4-C5-C7-C8 -133°; C7-C8-C9-C10 1° | 2.96 |

### CC(=O)O[C@@H](O)/C=C\c1ccc(N)cc1

| conformer | shape | ΔE (kcal/mol) |
| --- | --- | --- |
| 1 | C1-C2-O4-C5 176°; C2-O4-C5-O6 66°; O4-C5-O6-H20 -68°; O4-C5-C7-C8 140°; C7-C8-C9-C10 36°; hydrogen bond O6-H···O3 2.11 Å | 0.00 |
| 2 | C1-C2-O4-C5 179°; C2-O4-C5-O6 66°; O4-C5-O6-H20 -71°; O4-C5-C7-C8 96°; C7-C8-C9-C10 146°; hydrogen bond O6-H···O3 2.15 Å | 0.00 |
| 3 | C1-C2-O4-C5 177°; C2-O4-C5-O6 66°; O4-C5-O6-H20 -68°; O4-C5-C7-C8 140°; C7-C8-C9-C10 -147°; hydrogen bond O6-H···O3 2.10 Å | 0.01 |
| 4 | C1-C2-O4-C5 178°; C2-O4-C5-O6 -56°; O4-C5-O6-H20 71°; O4-C5-C7-C8 141°; C7-C8-C9-C10 -148°; hydrogen bond O6-H···O3 2.09 Å | 1.41 |
| 5 | C1-C2-O4-C5 175°; C2-O4-C5-O6 71°; O4-C5-O6-H20 -71°; O4-C5-C7-C8 52°; C7-C8-C9-C10 -155°; hydrogen bond O6-H···O3 2.22 Å | 1.46 |